## Proton affinities (calculated, isolated molecules, 298.15 K, ±2 kJ/mol)

### Nc1c(S)c[nH]c1O

ion formed	atom	proton affinity (kJ/mol)
[NH3+]c1c(S)c[nH]c1O	N	903

### Nc1c[nH]c(C(Sc2cccnn2)S(N)(=O)=O)n1

ion formed	atom	proton affinity (kJ/mol)
Nc1c[nH]c(C(Sc2cccnn2)S(N)(=O)=O)[nH+]1	N	987
Nc1c[nH]c(C(Sc2cccn[nH+]2)S(N)(=O)=O)n1	N	978
Nc1c[nH]c(C(Sc2ccc[nH+]n2)S(N)(=O)=O)n1	N	925
NS(=O)(=O)C(Sc1cccnn1)c1nc([NH3+])c[nH]1	N	906
Nc1c[nH]c(C([SH+]c2cccnn2)S(N)(=O)=O)n1	S	814

### Nc1c[nH]c(C=NO)n1

ion formed	atom	proton affinity (kJ/mol)
Nc1c[nH]c(C=NO)[nH+]1	N	946
Nc1c[nH]c(C=[NH+]O)n1	N	917
[NH3+]c1c[nH]c(C=NO)n1	N	886

### Nc1c[nH]cc1C=NO

ion formed	atom	proton affinity (kJ/mol)
Nc1c[nH]cc1C=[NH+]O	N	937
[NH3+]c1c[nH]cc1C=NO	N	936
Nc1c[nH]cc1C=N[OH2+]	O	796

### Nc1c[nH]nc1F

ion formed	atom	proton affinity (kJ/mol)
Nc1c[nH][nH+]c1F	N	875
[NH3+]c1c[nH]nc1F	N	854

### Nc1c[nH]nn1

ion formed	atom	proton affinity (kJ/mol)
Nc1c[nH][nH+]n1	N	870
[NH3+]c1c[nH]nn1	N	849

### Nc1cc(Br)ccc1C(F)(F)F

ion formed	atom	proton affinity (kJ/mol)
[NH3+]c1cc(Br)ccc1C(F)(F)F	N	845

### Nc1cc(C(F)F)c(O)cc1Oc1nccnn1

ion formed	atom	proton affinity (kJ/mol)
Nc1cc(C(F)F)c(O)cc1Oc1nccn[nH+]1	N	920
[NH3+]c1cc(C(F)F)c(O)cc1Oc1nccnn1	N	919
Nc1cc(C(F)F)c(O)cc1Oc1ncc[nH+]n1	N	886
Nc1cc(C(F)F)c(O)cc1Oc1nncc[nH+]1	N	880
Nc1cc(C(F)F)c([OH2+])cc1Oc1nccnn1	O	787

### Nc1cc(CC(=O)C2CSCc3cccnc32)nnn1

ion formed	atom	proton affinity (kJ/mol)
Nc1cc(CC(=O)C2CSCc3ccc[nH+]c32)nnn1	N	1003
Nc1cc(CC(=O)C2CSCc3cccnc32)[nH+]nn1	N	979
Nc1cc(CC(=O)C2CSCc3cccnc32)n[nH+]n1	N	946
Nc1cc(CC(=O)C2CSCc3cccnc32)nn[nH+]1	N	925
Nc1cc(CC(=O)C2C[SH+]Cc3cccnc32)nnn1	S	887
[NH3+]c1cc(CC(=O)C2CSCc3cccnc32)nnn1	N	823

### Nc1cc(CO)c(Br)[nH]1

ion formed	atom	proton affinity (kJ/mol)
[NH3+]c1cc(CO)c(Br)[nH]1	N	856

### Nc1cc(Cl)c2occc2n1

ion formed	atom	proton affinity (kJ/mol)
Nc1cc(Cl)c2occc2[nH+]1	N	940
[NH3+]c1cc(Cl)c2occc2n1	N	872

### Nc1cc(F)ccc1S(N)(=O)=O

ion formed	atom	proton affinity (kJ/mol)
NS(=O)(=O)c1ccc(F)cc1[NH3+]	N	863